Calculated isomers (gas phase, 298.15 K)

**C3H5ClFN (±0.7 kJ/mol)**

isomer: ΔH relative to the lowest isomer listed (kJ/mol)
- FC/C=N/CCl: 0.0
- FC/C=N\CCl: 9.0

**C5H9BF3NO3 (±2 kJ/mol)**

- CN(CB(O)O)C(=O)CC(F)(F)F: 0.0
- CO/C(CC(F)(F)F)=N/CB(O)O: 71.1
- CN(/C=C/OC(F)(F)F)CB(O)O: 132.5

**C14H20N2O7 (±1.4 kJ/mol)**

- COC(=O)[C@H]1C[C@H](C(N)=O)[C@H](C(N)=O)C[C@](C=O)(C(=O)OC)C1: 0.0
- COC(=O)[C@H]1C[C@@H](C(N)=O)[C@H](C(N)=O)C[C@](C=O)(C(=O)OC)C1: 8.2
- COC(=O)[C@H]1C[C@@H](C(N)=O)[C@H](C(N)=O)C[C@@](C=O)(C(=O)OC)C1: 8.3
- COC(=O)[C@H]1C[C@H](C(N)=O)[C@@H](C(N)=O)C[C@@](C=O)(C(=O)OC)C1: 10.9

**C7H12O3 (±0.8 kJ/mol)**

- CO/C=C/[C@H](C=O)COC: 0.0
- CO/C=C\[C@H](C=O)COC: 3.5

**C7H11F3O2 (±2 kJ/mol)**

- CC(C)COC(=O)CC(F)(F)F: 0.0
- FC(F)(F)O[C@H]1CCCCOC1: 85.3
- CC(C)[C@H](O)/C=C\OC(F)(F)F: 105.1
- C=CC[C@H](CO)COC(F)(F)F: 118.8

**C16H27N3O3 (±1.3 kJ/mol)**

- CN[C@H]1CC[C@H](C(=O)N[C@H]2[C@@H](C)[C@H]3CCC[C@@H]32)[C@]2(NO)O[C@H]12: 0.0
- CN[C@H]1CC[C@H](C(=O)N[C@H]2[C@H](C)[C@@H]3CCC[C@H]32)[C@]2(NO)O[C@H]12: 6.6

**C12H23N3 (±1 kJ/mol)**

- N[C@@]12CCC[C@]1(N[C@H]1CCNC1)CCC2: 0.0
- N[C@@]12CCC[C@@]1(N[C@H]1CCNC1)CCC2: 46.2

**C5H9NO3 (±0.8 kJ/mol)**

- N/C=C\[C@H](O)CC(=O)O: 0.0
- N/C=C/[C@H](O)CC(=O)O: 6.1